# Computed electron affinities of radicals (isolated molecules, 298.15 K, machine-learned potential, ±0.02 eV)

radical                                 anion                                    electron affinity (eV)
[CH2]S(=O)(=O)c1cccc(OCN)c1             [CH2-]S(=O)(=O)c1cccc(OCN)c1             2.438
[CH2]S(=O)(=O)c1cccc(OCS)c1             [CH2-]S(=O)(=O)c1cccc(OCS)c1             2.509
[CH2]S(=O)(=O)c1cccc(OC[N+](=O)[O-])c1  [CH2-]S(=O)(=O)c1cccc(OC[N+](=O)[O-])c1  2.577
CS(=O)(=O)c1cccc(OC[S])c1               CS(=O)(=O)c1cccc(OC[S-])c1               2.951
CSCOc1cccc(C([O])=O)c1                  CSCOc1cccc(C(=O)[O-])c1                  3.680